One bond to hydrogen stretched or pressed: calculated positions (Å) and forces (kJ/mol/Å, ±0.9); atoms in the order of the SMILES, hydrogens last

| molecule | bond | relaxed length (Å) | length (Å) | force on H, away from its neighbour (kJ/mol/Å) | energy above the relaxed shape (kJ/mol) |
| --- | --- | --- | --- | --- | --- |
| CC(=O)CC(=O)/C=C\[C@H](O)CCl | C1–H15 | 1.090 | 1.200 | -254.8 | 15.4 |
| Nc1ccc([C@H]2CC[C@@H](B(O)O)C2)cc1 | C8–H23 | 1.089 | 1.307 | -374.4 | 50.2 |

## CC(=O)CC(=O)/C=C\[C@H](O)CCl

C1: at (-2.578, -0.470, 2.479); force (-137.9, -176.8, 24.5)
C2: at (-1.160, -0.967, 2.470); force (-8.6, -10.5, -3.4)
O3: at (-0.365, -0.721, 3.347); force (0.3, 2.5, 2.8)
C4: at (-0.744, -1.774, 1.244); force (-1.1, 3.6, -0.5)
C5: at (-0.252, -0.793, 0.193); force (1.7, -2.2, 0.8)
O6: at (-0.978, -0.438, -0.717); force (-1.0, 1.1, -0.8)
C7: at (1.123, -0.286, 0.380); force (-0.1, -0.8, 1.9)
C8: at (1.841, 0.304, -0.584); force (1.3, 1.8, -1.9)
C9: at (1.408, 0.595, -1.988); force (-1.4, -2.8, -1.2)
O10: at (2.593, 0.651, -2.758); force (-0.3, 0.9, -0.5)
C11: at (0.665, 1.922, -2.018); force (0.8, 1.3, -0.3)
Cl12: at (0.229, 2.330, -3.705); force (0.0, -0.3, 1.1)
H13: at (-2.810, 0.001, 1.524); force (-6.6, -7.7, -0.3)
H14: at (-2.726, 0.226, 3.298); force (-5.7, -7.2, 2.1)
H15: at (-3.320, -1.405, 2.600); force (157.9, 198.3, -25.8)
H16: at (0.055, -2.449, 1.538); force (1.6, -1.3, 0.7)
H17: at (-1.589, -2.316, 0.828); force (-0.2, 0.1, 0.1)
H18: at (1.569, -0.452, 1.352); force (-0.9, 0.1, -0.8)
H19: at (2.856, 0.616, -0.366); force (-0.6, -0.4, 0.3)
H20: at (0.733, -0.182, -2.354); force (1.5, 1.7, 0.8)
H21: at (2.346, 0.938, -3.643); force (0.1, -0.6, 0.9)
H22: at (1.296, 2.729, -1.653); force (-1.4, -0.8, 0.0)
H23: at (-0.258, 1.856, -1.452); force (0.5, 0.0, -0.5)

## Nc1ccc([C@H]2CC[C@@H](B(O)O)C2)cc1

N1: at (-3.497, -3.880, -0.771); force (1.6, -1.9, 0.0)
C2: at (-2.693, -2.744, -0.620); force (1.0, 2.0, 0.6)
C3: at (-3.093, -1.511, -1.132); force (-2.0, -2.8, -0.7)
C4: at (-2.317, -0.377, -0.924); force (3.0, 2.2, 0.0)
C5: at (-1.126, -0.427, -0.204); force (-0.7, -4.8, 2.4)
C6: at (-0.291, 0.805, 0.008); force (4.1, 5.1, -3.3)
C7: at (-0.061, 1.190, 1.479); force (9.0, -11.0, 12.2)
C8: at (1.241, 2.023, 1.502); force (209.0, -132.1, 202.0)
C9: at (1.819, 1.966, 0.061); force (5.3, -9.0, 11.6)
B10: at (3.389, 1.904, 0.009); force (6.5, -3.3, 4.9)
O11: at (4.020, 0.890, 0.670); force (-0.4, 2.4, -4.5)
O12: at (4.180, 2.798, -0.663); force (-0.3, -2.1, 0.9)
C13: at (1.137, 0.727, -0.540); force (0.7, -1.9, 3.4)
C14: at (-0.736, -1.668, 0.306); force (0.1, 1.2, 0.4)
C15: at (-1.501, -2.807, 0.106); force (-1.5, 3.6, -2.3)
H16: at (-2.985, -4.747, -0.734); force (-1.4, 1.7, 0.0)
H17: at (-4.092, -3.851, -1.582); force (-0.5, -0.2, -0.3)
H18: at (-4.016, -1.439, -1.693); force (0.3, -0.1, 0.5)
H19: at (-2.645, 0.569, -1.335); force (-0.9, 0.4, 0.0)
H20: at (-0.789, 1.641, -0.495); force (-0.2, -1.0, 0.3)
H21: at (-0.915, 1.727, 1.891); force (2.3, 2.1, 1.1)
H22: at (0.062, 0.282, 2.071); force (-2.8, 2.8, -2.9)
H23: at (2.089, 1.511, 2.354); force (-242.3, 151.2, -242.2)
H24: at (1.062, 3.053, 1.807); force (12.8, -7.3, 13.6)
H25: at (1.451, 2.840, -0.490); force (-0.6, 1.2, 4.5)
H26: at (4.973, 0.940, 0.570); force (-0.6, 0.1, -0.6)
H27: at (3.676, 3.482, -1.099); force (-1.5, 2.0, -1.5)
H28: at (1.622, -0.179, -0.169); force (0.2, 1.0, -0.4)
H29: at (1.168, 0.701, -1.630); force (-0.5, 1.0, -0.6)
H30: at (0.184, -1.752, 0.872); force (-0.6, 0.2, -0.5)
H31: at (-1.177, -3.755, 0.516); force (1.1, -2.7, 1.5)